## Reaction thermochemistry (calculated, gas phase, 298.15 K, ±3 kJ/mol)

reaction: type; heat of reaction (kJ/mol); Gibbs energy of reaction (kJ/mol)
COC(=O)C1CCCC(OC)O1 + ClCl → COC(=O)C1CC(Cl)CC(OC)O1 + Cl: chlorination of a saturated carbon; -130.4; -128.3
COC(=O)C1CCCC(OC)O1 + C → COC1CCCC(C)O1 + COC=O: exchange of groups with methane; 18.4; 9.8
COC(=O)C1CCCC(OC)O1 + ClCl → COC(=O)C1CCCC(Cl)(OC)O1 + Cl: chlorination of a saturated carbon; -147.7; -144.3
COC(=O)C1CCCC(OC)O1 + O → CO + COC1CCCC(C(=O)O)O1: hydrolysis of the C(=O)-O bond; 13.9; 9.1
COC(=O)C1CCCC(S(C)(=O)=O)O1 + C → CC1CCCC(S(C)(=O)=O)O1 + COC=O: exchange of groups with methane; 19.6; 10.7
COC(=O)C1CCCC(S(C)(=O)=O)O1 + ClCl → COC(=O)C1CCCC(S(=O)(=O)CCl)O1 + Cl: chlorination of a saturated carbon; -83.3; -76.3
COC(=O)C1CCCC(S(C)(=O)=O)O1 + O → CO + CS(=O)(=O)C1CCCC(C(=O)O)O1: hydrolysis of the C(=O)-O bond; 22.2; 17.0
COC(=O)C1CCCC(S(C)(=O)=O)O1 + ClCl → COC(=O)C1(Cl)CCCC(S(C)(=O)=O)O1 + Cl: chlorination of a saturated carbon; -118.8; -115.6
COC(=O)C1CCCC(SC)O1 + ClCl → COC(=O)C1OC(SC)CCC1Cl + Cl: chlorination of a saturated carbon; -127.6; -124.6
COC(=O)C1CCCC(SC)O1 + OO → COC(=O)C1CCCC(S(C)=O)O1 + O: oxidation of the sulfur atom with hydrogen peroxide; -207.6; -200.5
COC(=O)C1CCCC(SC)O1 + C → COC=O + CSC1CCCC(C)O1: exchange of groups with methane; 17.8; 9.2
COC(=O)C1CCCC(SC)O1 + O → CO + CSC1CCCC(C(=O)O)O1: hydrolysis of the C(=O)-O bond; 17.1; 12.1
COC(=O)C1CCCC(SC)O1 + ClCl → COC(=O)C1(Cl)CCCC(SC)O1 + Cl: chlorination of a saturated carbon; -127.8; -124.4
COC1CCCC(C#N)O1 + ClCl → COC1CC(Cl)CC(C#N)O1 + Cl: chlorination of a saturated carbon; -117.2; -114.7
COC1CCCC(C#N)O1 + C → C#N + COC1CCCC(C)O1: exchange of groups with methane; 17.4; 16.3
COC1CCCC(C#N)O1 + ClCl → N#CC1CCCC(OCCl)O1 + Cl: chlorination of a saturated carbon; -127.0; -123.8
COC1CCCC(C#N)O1 + O → COC1CCCC(C(N)=O)O1: addition of water to the C≡N bond; -94.1; -46.7